Computed electron affinities of radicals (isolated molecules, 298.15 K, machine-learned potential, ±0.5 kcal/mol)

radical: anion, electron affinity (kcal/mol)
[CH2]C(=O)OCCC(C)Cl: [CH2-]C(=O)OCCC(C)Cl, 45.5
[CH2]C(=O)OCCC(C)F: [CH2-]C(=O)OCCC(C)F, 45.8
[CH2]C(=O)OCCC(C)N: [CH2-]C(=O)OCCC(C)N, 45.5
CC(=O)OCCC(C)[NH]: CC(=O)OCCC(C)[NH-], 25.9